## Calculated reaction energies (isolated molecules, 298.15 K, machine-learned potential, ±0.6 kcal/mol)

reaction: type; ΔH (kcal/mol); Gibbs energy of reaction (kcal/mol); log10 K
- N#Cc1cc(C#C[N+](=O)[O-])nc([N+](=O)[O-])c1CN + C = C#N + Cc1cc(C#C[N+](=O)[O-])nc([N+](=O)[O-])c1CN: exchange of groups with methane; 1.2; 0.9; -0.7
- N#Cc1cc(C#C[N+](=O)[O-])nc([N+](=O)[O-])c1CN + O = NCc1c(C(N)=O)cc(C#C[N+](=O)[O-])nc1[N+](=O)[O-]: addition of water to the C≡N bond; -24.0; -11.5; 8.5
- COOC=CCCN + O = COOC(O)CCCN: addition of water to the C=C bond; -16.6; -5.4; 4.0
- COOC=CCCN + C = CC=COOC + CCN: exchange of groups with methane; 3.4; 1.4; -1.0
- CC(=O)NC=CCO + ClCl = CC(=O)NC=CC(O)Cl + Cl: chlorination of a saturated carbon; -31.9; -31.7; 23.2
- CC(=O)NC=CCO + Br = CC(=O)NCC(Br)CO: addition of hydrogen bromide to the C=C bond; -16.6; -4.8; 3.5
- C=CCC=COCC(=C)B(O)O + [H][H] = C=C(COC=CCCC)B(O)O: hydrogenation of the C=C bond; -30.4; -21.8; 15.9
- C=CCC=COCC(=C)B(O)O + ClCl = C=CCC=COC(Cl)C(=C)B(O)O + Cl: chlorination of a saturated carbon; -30.3; -29.7; 21.8